Bond dissociation enthalpy by substituent, calculated (isolated molecules, 298.15 K, machine-learned potential, ±0.5 kcal/mol)

substituent	molecule	product	bond dissociation enthalpy (kcal/mol)
formyl	O=CCS(=O)(=O)NCc1ccccc1	O=C[CH]S(=O)(=O)NCc1ccccc1 + [H]	95.2
cyclopropyl	O=S(=O)(CC1CC1)NCc1ccccc1	O=S(=O)([CH]C1CC1)NCc1ccccc1 + [H]	96.9
carbamoyl	NC(=O)CS(=O)(=O)NCc1ccccc1	NC(=O)[CH]S(=O)(=O)NCc1ccccc1 + [H]	98.7
isopropyl	CC(C)CS(=O)(=O)NCc1ccccc1	CC(C)[CH]S(=O)(=O)NCc1ccccc1 + [H]	99.8
fluoro	O=S(=O)(CF)NCc1ccccc1	O=S(=O)([CH]F)NCc1ccccc1 + [H]	100.7

substituent	molecule	product	bond dissociation enthalpy (kcal/mol)
hydroxymethyl	O=[N+]([O-])c1ccc(CO)s1	O=[N+]([O-])c1c[c]c(CO)s1 + [H]	116.0
H	O=[N+]([O-])c1cccs1	O=[N+]([O-])c1c[c]cs1 + [H]	116.1
vinyl	C=Cc1ccc([N+](=O)[O-])s1	C=Cc1[c]cc([N+](=O)[O-])s1 + [H]	116.2
methoxycarbonyl	COC(=O)c1ccc([N+](=O)[O-])s1	COC(=O)c1[c]cc([N+](=O)[O-])s1 + [H]	117.5
cyano	N#Cc1ccc([N+](=O)[O-])s1	N#Cc1[c]cc([N+](=O)[O-])s1 + [H]	117.7

substituent	molecule	product	bond dissociation enthalpy (kcal/mol)
carboxy	O=C(O)CC(=O)F	[CH2]C(=O)O + O=[C]F	88.3
difluoromethyl	O=C(F)CC(F)F	O=[C]F + [CH2]C(F)F	95.8
fluoromethyl	O=C(F)CCF	O=[C]F + [CH2]CF	96.1
methyl	CCC(=O)F	[CH2]C + O=[C]F	96.9
2-oxopropyl	CC(=O)CCC(=O)F	[CH2]CC(C)=O + O=[C]F	97.8